## Electron affinities of radicals (computed, isolated molecules, 298.15 K, from a machine-learned potential, ±0.02 eV)

radical: anion; electron affinity (eV)
CC(=O)[C](O)CF: CC(=O)[C-](O)CF; 1.824
[CH2]C(=O)N1CC1C: [CH2-]C(=O)N1CC1C; 1.828
[CH2]S(=O)C1CC1C=C: C=CC1CC1S([CH2-])=O; 1.890
C=CC1C[C]1S(C)=O: C=CC1C[C-]1S(C)=O; 1.973
CC(=O)Oc1cc([O])oc1OC(C)=O: CC(=O)Oc1cc([O-])oc1OC(C)=O; 2.100
O=C[C](C=Cc1ccc(F)cc1)C1CCC1: O=C[C-](C=Cc1ccc(F)cc1)C1CCC1; 2.117
[CH2]C(=O)Oc1cc(O)oc1OC(C)=O: [CH2-]C(=O)Oc1cc(O)oc1OC(C)=O; 2.155
[CH2]C(=O)C(O)CF: [CH2-]C(=O)C(O)CF; 2.405
CC(C)(C)c1cc[nH]c1NC(=O)[CH]c1csnn1: CC(C)(C)c1cc[nH]c1NC(=O)[CH-]c1csnn1; 2.478
[CH2]C(=O)c1nnsc1SCc1ccccc1: [CH2-]C(=O)c1nnsc1SCc1ccccc1; 2.541
[CH2]S(=O)(=O)N1CCC(OC)CC1=O: [CH2-]S(=O)(=O)N1CCC(OC)CC1=O; 2.542
COC1[CH]C(=O)N(S(C)(=O)=O)CC1: COC1[CH-]C(=O)N(S(C)(=O)=O)CC1; 2.543
[CH2]C(=O)Oc1oc(O)cc1OC(C)=O: [CH2-]C(=O)Oc1oc(O)cc1OC(C)=O; 2.550
CC(C)(C)c1cc[nH]c1[N]C(=O)Cc1csnn1: CC(C)(C)c1cc[nH]c1[N-]C(=O)Cc1csnn1; 2.651
CC(=O)C([O])CF: CC(=O)C([O-])CF; 2.665
CC(C)c1ccc2ccc([S])nc2c1: CC(C)c1ccc2ccc([S-])nc2c1; 2.791
CC(C)(C)C1=C(NC(=O)Cc2csnn2)[N]C=C1: CC(C)(C)c1cc[n-]c1NC(=O)Cc1csnn1; 2.795
[C]#CC1CCN(Br)C1: [C-]#CC1CCN(Br)C1; 3.182